Reaction enthalpies from bond strengths, computed (isolated molecules, 298.15 K, bond dissociation enthalpies in kJ/mol, from a machine-learned potential, ±2 kJ/mol)

O=[N+]([O-])CP(=O)(O)O + F → O=P(O)(O)CF + O=[NH+][O-]
Broken: C-N in O=[N+]([O-])CP(=O)(O)O 236.8, F-H in F 570.3
Formed: C-F in O=P(O)(O)CF 439.5, N-H in O=[NH+][O-] 294.5
ΔH = 807.1 - 734.0 = 73.1 kJ/mol